Reaction thermochemistry (computed, isolated molecules, 298.15 K, ±0.6 kcal/mol)

reaction: type | ΔH (kcal/mol) | ΔG (kcal/mol) | log10 K
CC(C)CCC(C)C(=O)CCl + Cl (hydrogen chloride) -> CC(=O)C(C)CCC(C)C + ClCl (chlorine): reverse of the chlorination of a saturated carbon | 25.0 | 24.2 | -17.7
CC(C)CCC(F)(F)F + CC=O (acetaldehyde) -> CC(=O)C(C)CCC(F)(F)F + C (methane): reverse of the exchange of groups with methane | -9.4 | -6.9 | 5.1
CC(=O)C(C)CCC(=O)O + N (ammonia) -> CC(=O)C(C)CCC(N)=O + O (water): reverse of the hydrolysis of the C(=O)-N bond | -1.6 | -0.8 | 0.6
CC(=O)C(C)CCC(O)Cl + Cl (hydrogen chloride) -> CC(=O)C(C)CCCO + ClCl (chlorine): reverse of the chlorination of a saturated carbon | 33.5 | 33.2 | -24.3
CC(=O)C(C)C(Cl)CF + Cl (hydrogen chloride) -> CC(=O)C(C)CCF + ClCl (chlorine): reverse of the chlorination of a saturated carbon | 28.7 | 27.8 | -20.4
CC(=O)CC(Cl)C(C)C + Cl (hydrogen chloride) -> CC(=O)CCC(C)C + ClCl (chlorine): reverse of the chlorination of a saturated carbon | 31.1 | 30.4 | -22.3
CN=C(C)C(C)CCC(C)=O + O (water) -> CC(=O)CCC(C)C(C)=O + CN (methylamine): reverse of the imine formation with methylamine | -0.3 | -0.9 | 0.7
CC(C)C(C)CCC(C)(O)O -> CC(=O)CCC(C)C(C)C + O (water): reverse of the hydration of the carbonyl group | 4.9 | -7.4 | 5.4